Proton affinities, calculated (gas phase, 298.15 K, ±2 kJ/mol)

CC(=O)OC(=O)CN

ion formed: atom | proton affinity (kJ/mol)
CC(=O)OC(=O)C[NH3+]: N | 894.4
CC(=O)OC(=[OH+])CN: O | 862.3
CC(=[OH+])OC(=O)CN: O | 829.8

CC(=O)OC(=O)CP(C)C

CC(=O)OC(=O)C[PH+](C)C: P | 941.2
CC(=O)OC(=[OH+])CP(C)C: O | 856.3
CC(=[OH+])OC(=O)CP(C)C: O | 848.7

CC(=O)OC(=O)CS

CC(=O)OC(=[OH+])CS: O | 827.1
CC(=[OH+])OC(=O)CS: O | 825.7
CC(=O)OC(=O)C[SH2+]: S | 781.7

CC(=O)OC(=O)CS(C)=O

CC(=O)OC(=O)CS(C)=[OH+]: O | 882.0

CC(=O)OC(=O)Cc1ccc(C#N)cc1

CC(=O)OC(=[OH+])Cc1ccc(C#N)cc1: O | 819.6
CC(=[OH+])OC(=O)Cc1ccc(C#N)cc1: O | 818.5
CC(=O)OC(=O)Cc1ccc(C#[NH+])cc1: N | 815.9

CC(=O)OC(=O)Cc1ccc(Cl)cc1

CC(=O)OC(=[OH+])Cc1ccc(Cl)cc1: O | 836.3
CC(=[OH+])OC(=O)Cc1ccc(Cl)cc1: O | 833.9

CC(=O)OC(=O)Cc1ccc(F)cc1

CC(=O)OC(=[OH+])Cc1ccc(F)cc1: O | 837.3
CC(=[OH+])OC(=O)Cc1ccc(F)cc1: O | 834.8

CC(=O)OC(=O)Cc1ccc([N+](=O)[O-])cc1

CC(=O)OC(=[OH+])Cc1ccc([N+](=O)[O-])cc1: O | 818.0
CC(=[OH+])OC(=O)Cc1ccc([N+](=O)[O-])cc1: O | 817.2